Computed bonds broken and formed (isolated molecules, 298.15 K, bond dissociation enthalpies in kcal/mol, from a machine-learned potential, ±0.5 kcal/mol)

Cc1ccnnc1S + N (ammonia) -> Cc1ccnnc1N + S (hydrogen sulfide): ΔH -3.2 kcal/mol
  broken: C-S in Cc1ccnnc1S 86.4, N-H in N (ammonia) 107.2
  formed: C-N in Cc1ccnnc1N 105.9, S-H in S (hydrogen sulfide) 90.9

CN=CCBr + C (methane) -> CCC=NC + Br (hydrogen bromide): ΔH -2.1 kcal/mol
  broken: C-Br in CN=CCBr 58.8, C-H in C (methane) 104.7
  formed: C-C in CCC=NC 78.4, Br-H in Br (hydrogen bromide) 87.2

CC=CC(C)C + Cl (hydrogen chloride) -> CC=CC(C)(C)Cl + [H][H] (hydrogen): ΔH 11.5 kcal/mol
  broken: C-H in CC=CC(C)C 83.2, Cl-H in Cl (hydrogen chloride) 103.0
  formed: C-Cl in CC=CC(C)(C)Cl 70.6, H-H in [H][H] (hydrogen) 104.1

C#CC(C=C)CCC=C + [H][H] (hydrogen) -> C=CCCCC=C + C#C (acetylene): ΔH -5.0 kcal/mol
  broken: C-C in C#CC(C=C)CCC=C 110.0, H-H in [H][H] (hydrogen) 104.1
  formed: C-H in C=CCCCC=C 85.9, C-H in C#C (acetylene) 133.2